# Reaction energies, calculated (isolated molecules, 298.15 K, ±0.04 eV)

| reaction | reaction enthalpy (eV) | Gibbs energy of reaction (eV) |
| --- | --- | --- |
| ON(CCl)c1nnns1 + Cl (hydrogen chloride) -> CN(O)c1nnns1 + ClCl (chlorine) | 1.163 | 1.145 |
| N#CCC(=O)N=Cc1ccc(OCCl)cc1 + Cl (hydrogen chloride) -> COc1ccc(C=NC(=O)CC#N)cc1 + ClCl (chlorine) | 1.268 | 1.235 |
| C#N (hydrogen cyanide) + CCC(=O)N=Cc1ccc(OC)cc1 -> COc1ccc(C=NC(=O)CC#N)cc1 + C (methane) | -0.268 | -0.242 |
| COc1ccc(C=NC(=O)CC#N)c([N+](=O)[O-])c1 + O (water) -> COc1ccc(C=NC(=O)CC#N)cc1 + O[N+](=O)[O-] (nitric acid) | 1.043 | 0.974 |
| COc1ccc(C=NC(=O)C(Cl)C#N)cc1 + Cl (hydrogen chloride) -> COc1ccc(C=NC(=O)CC#N)cc1 + ClCl (chlorine) | 0.893 | 0.860 |
| N#Cc1cnc(NC(=O)CCl)cn1 + Cl (hydrogen chloride) -> CC(=O)Nc1cnc(C#N)cn1 + ClCl (chlorine) | 1.110 | 1.060 |
| CC(=O)Nc1ncc(C#N)nc1Cl + Cl (hydrogen chloride) -> CC(=O)Nc1cnc(C#N)cn1 + ClCl (chlorine) | 1.147 | 1.093 |
| CC(=O)Nc1ncc(C#N)nc1[N+](=O)[O-] + O (water) -> CC(=O)Nc1cnc(C#N)cn1 + O[N+](=O)[O-] (nitric acid) | 0.865 | 0.769 |
| CC (ethane) + N#Cc1cnc(NC=O)cn1 -> CC(=O)Nc1cnc(C#N)cn1 + C (methane) | -0.410 | -0.404 |